# Calculated deprotonation enthalpies of CSCC(CO)CO (isolated molecules, 298.15 K, ±0.02 eV)

| ion formed | atom | deprotonation enthalpy (eV) |
| --- | --- | --- |
| CSCC(C[O-])CO | O | 15.318 |